# Conformers, computed (isolated molecules, atoms numbered as in the SMILES, hydrogens last, ±0.004 eV)

## CC(C)(C)[C@H]1C[C@H](S(N)(=O)=O)[C@H]1S

conformer: shape | relative energy (eV)
1: C1-C2-C5-C6 -52°; C6-C7-S8-N9 74°; C7-S8-N9-H27 113°; C7-C12-S13-H30 -66° | 0.000
2: C1-C2-C5-C6 -175°; C6-C7-S8-N9 -49°; C7-S8-N9-H27 115°; C7-C12-S13-H30 -63° | 0.013
3: C1-C2-C5-C6 -174°; C6-C7-S8-N9 -172°; C7-S8-N9-H27 57°; C7-C12-S13-H30 53° | 0.036
4: C1-C2-C5-C6 69°; C6-C7-S8-N9 -170°; C7-S8-N9-H27 -112°; C7-C12-S13-H30 -74° | 0.053
5: C1-C2-C5-C6 67°; C6-C7-S8-N9 65°; C7-S8-N9-H27 -117°; C7-C12-S13-H30 -166° | 0.086

## CC(C)(C)[C@H]1C[C@@H](S(N)(=O)=O)[C@H]1S

1: C1-C2-C5-C6 72°; C6-C7-S8-N9 39°; C7-S8-N9-H27 55°; C7-C12-S13-H30 -73° | 0.000
2: C1-C2-C5-C6 -172°; C6-C7-S8-N9 162°; C7-S8-N9-H27 -90°; C7-C12-S13-H30 43° | 0.011
3: C1-C2-C5-C6 -49°; C6-C7-S8-N9 160°; C7-S8-N9-H27 -60°; C7-C12-S13-H30 41° | 0.014
4: C1-C2-C5-C6 71°; C6-C7-S8-N9 37°; C7-S8-N9-H27 89°; C7-C12-S13-H30 -75° | 0.023
5: C1-C2-C5-C6 72°; C6-C7-S8-N9 -86°; C7-S8-N9-H27 124°; C7-C12-S13-H30 -69° | 0.079

## CC(C)(C)[C@H]1C[C@@H](S(N)(=O)=O)[C@@H]1S

1: C1-C2-C5-C6 63°; C6-C7-S8-N9 -74°; C7-S8-N9-H27 121°; C7-C12-S13-H30 68° | 0.000
2: C1-C2-C5-C6 -178°; C6-C7-S8-N9 50°; C7-S8-N9-H27 119°; C7-C12-S13-H30 65° | 0.018
3: C1-C2-C5-C6 -180°; C6-C7-S8-N9 175°; C7-S8-N9-H27 120°; C7-C12-S13-H30 -60° | 0.026
4: C1-C2-C5-C6 64°; C6-C7-S8-N9 -73°; C7-S8-N9-H27 -67°; C7-C12-S13-H30 68° | 0.052
5: C1-C2-C5-C6 -58°; C6-C7-S8-N9 54°; C7-S8-N9-H27 119°; C7-C12-S13-H30 -63° | 0.073

## C=C[C@H](F)OC(=O)C[C@H]1CO1

1: C1-C2-C3-F4 -5°; C2-C3-O5-C6 -158°; C3-O5-C6-O7 3°; O5-C6-C8-C9 176°; C6-C8-C9-C10 94° | 0.000
2: C1-C2-C3-F4 -120°; C2-C3-O5-C6 -158°; C3-O5-C6-O7 3°; O5-C6-C8-C9 64°; C6-C8-C9-C10 93° | 0.003
3: C1-C2-C3-F4 -121°; C2-C3-O5-C6 -157°; C3-O5-C6-O7 2°; O5-C6-C8-C9 163°; C6-C8-C9-C10 -153° | 0.003
4: C1-C2-C3-F4 -120°; C2-C3-O5-C6 -156°; C3-O5-C6-O7 3°; O5-C6-C8-C9 -42°; C6-C8-C9-C10 -142° | 0.005
5: C1-C2-C3-F4 -5°; C2-C3-O5-C6 -155°; C3-O5-C6-O7 2°; O5-C6-C8-C9 -39°; C6-C8-C9-C10 -139° | 0.009

## C=C[C@H](F)OC(=O)C[C@@H]1CO1

1: C1-C2-C3-F4 -119°; C2-C3-O5-C6 -158°; C3-O5-C6-O7 4°; O5-C6-C8-C9 177°; C6-C8-C9-C10 -95° | 0.000
2: C1-C2-C3-F4 -118°; C2-C3-O5-C6 -159°; C3-O5-C6-O7 5°; O5-C6-C8-C9 -165°; C6-C8-C9-C10 153° | 0.002
3: C1-C2-C3-F4 -5°; C2-C3-O5-C6 -156°; C3-O5-C6-O7 4°; O5-C6-C8-C9 -155°; C6-C8-C9-C10 151° | 0.013
4: C1-C2-C3-F4 -6°; C2-C3-O5-C6 -157°; C3-O5-C6-O7 4°; O5-C6-C8-C9 -180°; C6-C8-C9-C10 -94° | 0.015
5: C1-C2-C3-F4 132°; C2-C3-O5-C6 -158°; C3-O5-C6-O7 4°; O5-C6-C8-C9 -163°; C6-C8-C9-C10 152° | 0.026

## C[C@H](B(O)O)c1c(S(=O)(=O)N[C@H]2CCCOCO2)nsc1C=O

1: C1-C2-B3-O4 143°; C2-B3-O4-H28 3°; C2-B3-O5-H29 -10°; C1-C2-C6-C7 -127°; C6-C7-S8-O9 -176°; hydrogen bond O4-H···O10 2.07 Å; hydrogen bond O5-H···O23 2.00 Å | 0.000
2: C1-C2-B3-O4 143°; C2-B3-O4-H28 4°; C2-B3-O5-H29 -10°; C1-C2-C6-C7 -130°; C6-C7-S8-O9 -171°; hydrogen bond O4-H···O10 2.01 Å; hydrogen bond O5-H···O23 2.00 Å | 0.018
3: C1-C2-B3-O4 -134°; C2-B3-O4-H28 -177°; C2-B3-O5-H29 177°; C1-C2-C6-C7 -105°; C6-C7-S8-O9 -56° | 0.129
4: C1-C2-B3-O4 -138°; C2-B3-O4-H28 -176°; C2-B3-O5-H29 176°; C1-C2-C6-C7 -103°; C6-C7-S8-O9 -67° | 0.195
5: C1-C2-B3-O4 27°; C2-B3-O4-H28 178°; C2-B3-O5-H29 -178°; C1-C2-C6-C7 -101°; C6-C7-S8-O9 170° | 0.260